## Conformers, computed (gas phase, atoms numbered as in the SMILES, hydrogens last, from a machine-learned potential, ±0.4 kJ/mol)

### C(#C[C@@H]1Cc2ncccc21)c1ccc2nncnc2c1

conformer  shape                    ΔE (kJ/mol)
1          differs in other angles  0.0
2          differs in other angles  0.1
3          differs in other angles  0.4
4          differs in other angles  0.5

### C(#C[C@@H]1Cc2ncsc21)c1nnco1

conformer  shape                    ΔE (kJ/mol)
1          differs in other angles  0.0
2          differs in other angles  0.5

### C(#C[C@@H]1N[C@@H]2CCC[C@@H]2O1)O/N=C\c1ccc2nonc2n1

conformer  shape                                      ΔE (kJ/mol)
1          C1-O11-N12-C13 -179°; N12-C13-C14-C15 23°  0.0
2          C1-O11-N12-C13 177°; N12-C13-C14-C15 18°   0.7
3          C1-O11-N12-C13 179°; N12-C13-C14-C15 -11°  2.5
4          C1-O11-N12-C13 176°; N12-C13-C14-C15 29°   2.6
5          C1-O11-N12-C13 179°; N12-C13-C14-C15 -26°  4.2

### C(#C[C@@H]1N[C@H]2CCC[C@@H]2O1)O/N=C/c1ccc2nonc2n1

conformer  shape                                     ΔE (kJ/mol)
1          C1-O11-N12-C13 179°; N12-C13-C14-C15 -1°  0.0
2          C1-O11-N12-C13 -179°; N12-C13-C14-C15 0°  0.1
3          C1-O11-N12-C13 -179°; N12-C13-C14-C15 2°  0.3
4          C1-O11-N12-C13 -178°; N12-C13-C14-C15 3°  0.3
5          C1-O11-N12-C13 179°; N12-C13-C14-C15 -1°  2.8

### C(#C[C@@H]1NC[C@@H]2CC[C@H]2S1)c1ccncc1

conformer  shape                                                     ΔE (kJ/mol)
1          C2 on C3 axial; C7 on C6 equatorial; C8 on C9 equatorial  0.0
2          C2 on C3 axial; C7 on C6 equatorial; C8 on C9 equatorial  1.0
3          differs in other angles                                   13.3
4          differs in other angles                                   22.6

### C(#C[C@@H]1NC[C@@H]2CCN[C@@H]2S1)[C@@H]1CCCCN1

conformer  shape                    ΔE (kJ/mol)
1          differs in other angles  0.0
2          differs in other angles  13.3
3          differs in other angles  20.3
4          differs in other angles  22.1
5          differs in other angles  32.4